Bond strengths of C=C=COC(C)=O (calculated, isolated molecules, 298.15 K, ±1.8 kJ/mol)

bond: radicals formed; bond dissociation enthalpy (kJ/mol)
C-O: [CH]=C=C + CC([O])=O; 312.4
C-O: C=C=C[O] + acetyl radical, C[C]=O; 314.3
C-H: [CH]=C=COC(C)=O + hydrogen atom, [H]; 367.9
C-C: C=C=CO[C]=O + methyl radical, [CH3]; 398.5
C-H: [CH2]C(=O)OC=C=C + hydrogen atom, [H]; 411.4
C-H: C=C=[C]OC(C)=O + hydrogen atom, [H]; 414.5